**Conformers, computed (gas phase, atoms numbered as in the SMILES, hydrogens last, from a machine-learned potential, ±0.1 kcal/mol)**

NS(=O)(=O)[C@](O)(c1ccsc1)C1(SCF)CC1

| conformer | shape | energy above the lowest (kcal/mol) |
| --- | --- | --- |
| 1 | H18-N1-S2-O3 -50°; N1-S2-C5-O6 65°; S2-C5-O6-H20 72°; S2-C5-C7-C8 -49°; S2-C5-C12-S13 -76° | 0.00 |
| 2 | H18-N1-S2-O3 -50°; N1-S2-C5-O6 66°; S2-C5-O6-H20 68°; S2-C5-C7-C8 -47°; S2-C5-C12-S13 -64° | 2.01 |
| 3 | H18-N1-S2-O3 -140°; N1-S2-C5-O6 70°; S2-C5-O6-H20 64°; S2-C5-C7-C8 -48°; S2-C5-C12-S13 -59° | 3.71 |
| 4 | H18-N1-S2-O3 117°; N1-S2-C5-O6 53°; S2-C5-O6-H20 -61°; S2-C5-C7-C8 139°; S2-C5-C12-S13 68° | 3.84 |
| 5 | H18-N1-S2-O3 9°; N1-S2-C5-O6 -38°; S2-C5-O6-H20 56°; S2-C5-C7-C8 136°; S2-C5-C12-S13 -69° | 4.03 |

O=C(O)CCC[C@H](Br)OC(F)(F)F

| conformer | shape | energy above the lowest (kcal/mol) |
| --- | --- | --- |
| 1 | O1-C2-O3-H14 1°; O1-C2-C4-C5 8°; C2-C4-C5-C6 71°; C4-C5-C6-C7 -171°; C5-C6-C7-Br8 -61° | 0.00 |
| 2 | O1-C2-O3-H14 0°; O1-C2-C4-C5 -95°; C2-C4-C5-C6 51°; C4-C5-C6-C7 56°; C5-C6-C7-Br8 180° | 0.27 |
| 3 | O1-C2-O3-H14 0°; O1-C2-C4-C5 9°; C2-C4-C5-C6 69°; C4-C5-C6-C7 175°; C5-C6-C7-Br8 -175° | 0.36 |
| 4 | O1-C2-O3-H14 -1°; O1-C2-C4-C5 -10°; C2-C4-C5-C6 -64°; C4-C5-C6-C7 -78°; C5-C6-C7-Br8 -171° | 1.07 |
| 5 | O1-C2-O3-H14 0°; O1-C2-C4-C5 -115°; C2-C4-C5-C6 61°; C4-C5-C6-C7 178°; C5-C6-C7-Br8 -175° | 1.17 |

O=C1OC[C@H](C2CC2)[C@@H]1CF

| conformer | shape | energy above the lowest (kcal/mol) |
| --- | --- | --- |
| 1 | C4-C5-C6-C7 158°; C5-C9-C10-F11 67° | 0.00 |
| 2 | C4-C5-C6-C7 158°; C5-C9-C10-F11 -56° | 0.38 |
| 3 | C4-C5-C6-C7 153°; C5-C9-C10-F11 74° | 2.05 |
| 4 | C4-C5-C6-C7 155°; C5-C9-C10-F11 -64° | 2.14 |
| 5 | C4-C5-C6-C7 33°; C5-C9-C10-F11 -60° | 2.38 |